Geometry and vibrations, calculated (isolated molecules, Å, at the energy minimum):

c1nc2c(o1)CCCCN2, C7H10N2O:

Harmonic vibrations (cm^-1): 79, 155, 238, 287, 332, 359, 384, 464, 506, 598, 641, 688, 728, 763, 818, 840, 851, 921, 954, 961, 1002, 1085, 1097, 1129, 1145, 1174, 1180, 1212, 1263, 1290, 1321, 1325, 1345, 1386, 1394, 1398, 1426, 1481, 1489, 1494, 1504, 1524, 1564, 1712, 2966, 3010, 3032, 3034, 3080, 3083, 3087, 3092, 3282, 3588
Zero-point energy: 447 kJ/mol
Entropy at 298.15 K (vibrations below 60 cm^-1 counted as 60): 367.3 J/(mol K)
Rotational constants (GHz): 2.528, 1.239, 0.871

20
C7H10N2O
C -1.7976 -1.5869 -2.0047
N -0.8588 -0.8218 -2.4506
C -0.2038 -0.3953 -1.3031
C -0.7986 -0.9346 -0.2092
O -1.8436 -1.7154 -0.6698
C -0.5006 -0.9330 1.2425
C 0.0314 0.4087 1.7388
C 1.2935 0.9000 1.0310
C 1.0739 1.4485 -0.3757
N 0.9177 0.4158 -1.3904
H -2.5424 -2.1128 -2.5742
H -1.4114 -1.1922 1.7829
H 0.2343 -1.7121 1.4701
H -0.7499 1.1659 1.6362
H 0.2427 0.3126 2.8047
H 1.7188 1.7098 1.6264
H 2.0423 0.1050 0.9914
H 0.2076 2.1243 -0.3547
H 1.9451 2.0349 -0.6641
H 0.9994 0.7786 -2.3275

N#CC[C@](O)(C#N)C[N+](=O)[O-], C5H5N3O3:

Harmonic vibrations (cm^-1): 37, 73, 85, 110, 156, 190, 234, 316, 348, 367, 385, 451, 504, 567, 579, 596, 626, 767, 793, 914, 933, 956, 961, 1075, 1145, 1156, 1261, 1310, 1343, 1362, 1407, 1421, 1465, 1468, 1626, 2288, 2306, 3082, 3094, 3137, 3172, 3727
Zero-point energy: 286 kJ/mol
Entropy at 298.15 K (vibrations below 60 cm^-1 counted as 60): 429.7 J/(mol K)
Rotational constants (GHz): 1.553, 0.868, 0.689

16
C5H5N3O3
N -0.2088 0.0062 -3.3027
C 0.4388 -0.1355 -2.3564
C 1.2071 -0.3460 -1.1312
C 0.4718 0.2293 0.0897
O 0.4442 1.6140 -0.0827
C 1.2487 -0.1532 1.2954
N 1.8501 -0.4787 2.2272
C -0.9276 -0.3855 0.1755
N -1.6573 0.0318 1.4122
O -2.4271 -0.7700 1.8961
O -1.4524 1.1656 1.8361
H 2.1666 0.1616 -1.2089
H 1.3895 -1.4112 -0.9974
H -0.1174 1.9755 0.6166
H -0.9008 -1.4705 0.1939
H -1.5254 -0.0333 -0.6635

C=CC[C@H](O)/C=C/OC, C7H12O2:

Harmonic vibrations (cm^-1): 59, 66, 95, 100, 172, 237, 259, 290, 316, 333, 382, 424, 486, 514, 620, 696, 831, 872, 934, 953, 972, 973, 1012, 1032, 1072, 1141, 1144, 1184, 1198, 1238, 1249, 1281, 1303, 1313, 1328, 1354, 1387, 1430, 1458, 1478, 1479, 1503, 1516, 1692, 1704, 3000, 3025, 3032, 3091, 3093, 3140, 3163, 3175, 3188, 3190, 3234, 3837
Zero-point energy: 474 kJ/mol
Entropy at 298.15 K (vibrations below 60 cm^-1 counted as 60): 424.4 J/(mol K)
Rotational constants (GHz): 3.803, 0.630, 0.590

21
C7H12O2
C 2.5114 -1.1886 2.6219
C 2.3174 -0.2832 1.6640
C 0.9663 0.1567 1.1960
C 0.7349 -0.1392 -0.2811
O 1.7469 0.5782 -0.9920
C -0.6296 0.2717 -0.7298
C -1.4524 -0.6014 -1.3195
O -2.7057 -0.3865 -1.7731
C -3.2015 0.9284 -1.6026
H 3.5052 -1.4865 2.9231
H 1.6773 -1.6536 3.1318
H 3.1681 0.1646 1.1656
H 0.8527 1.2356 1.3337
H 0.1892 -0.3401 1.7781
H 0.8617 -1.2153 -0.4472
H 1.5431 0.5098 -1.9270
H -0.9093 1.3032 -0.5612
H -1.1582 -1.6294 -1.4855
H -4.2092 0.9286 -2.0028
H -3.2217 1.1998 -0.5459
H -2.5865 1.6472 -2.1465

C=CC[C@H](O)/C=C\OC, C7H12O2:

Harmonic vibrations (cm^-1): 26, 58, 79, 93, 140, 181, 208, 278, 349, 389, 419, 446, 450, 550, 656, 721, 746, 889, 929, 944, 946, 953, 1013, 1031, 1082, 1101, 1141, 1158, 1185, 1206, 1258, 1276, 1292, 1300, 1326, 1370, 1390, 1452, 1457, 1482, 1491, 1504, 1515, 1688, 1724, 3006, 3022, 3044, 3090, 3098, 3138, 3146, 3155, 3158, 3212, 3234, 3795
Zero-point energy: 472 kJ/mol
Entropy at 298.15 K (vibrations below 60 cm^-1 counted as 60): 430.0 J/(mol K)
Rotational constants (GHz): 3.337, 0.745, 0.656

21
C7H12O2
C -2.2620 2.7235 0.9820
C -1.8216 1.7368 0.1998
C -0.3988 1.2801 0.1421
C -0.2323 -0.0815 0.8304
O -0.5896 0.0002 2.2033
C 1.1825 -0.5560 0.7748
C 1.6987 -1.2183 -0.2580
O 0.9625 -1.4906 -1.3719
C 1.5083 -2.5220 -2.1762
H -3.3070 2.9963 1.0151
H -1.5771 3.2926 1.5976
H -2.5335 1.1842 -0.4053
H 0.2527 2.0016 0.6378
H -0.0708 1.1728 -0.8933
H -0.8730 -0.8057 0.3155
H -1.4095 0.5003 2.2565
H 1.8206 -0.3177 1.6131
H 2.7322 -1.5452 -0.2837
H 0.9018 -2.5765 -3.0741
H 1.4753 -3.4800 -1.6554
H 2.5404 -2.2949 -2.4499

Cn1nnnc1O[C@]1(S(=O)(=O)CN)CC[C@H](Cl)N1/C=N\O, C8H14ClN7O4S:

Harmonic vibrations (cm^-1): 21, 28, 41, 46, 56, 69, 80, 89, 106, 123, 138, 178, 185, 200, 221, 236, 244, 254, 277, 297, 318, 353, 370, 394, 407, 431, 464, 470, 498, 543, 580, 602, 625, 656, 696, 704, 715, 729, 761, 813, 842, 855, 879, 882, 889, 905, 940, 971, 994, 1004, 1049, 1064, 1079, 1111, 1128, 1139, 1141, 1166, 1173, 1207, 1227, 1243, 1253, 1291, 1294, 1308, 1312, 1325, 1345, 1351, 1357, 1366, 1379, 1397, 1408, 1457, 1467, 1489, 1500, 1500, 1517, 1535, 1583, 1675, 1720, 3065, 3070, 3078, 3103, 3149, 3150, 3156, 3158, 3184, 3214, 3245, 3512, 3602, 3844
Zero-point energy: 689 kJ/mol
Entropy at 298.15 K (vibrations below 60 cm^-1 counted as 60): 638.6 J/(mol K)
Rotational constants (GHz): 0.358, 0.241, 0.192

35
C8H14ClN7O4S
C 3.4439 -1.6656 -0.0079
N 2.3124 -2.3916 -0.5449
N 2.3062 -3.7305 -0.6738
N 1.1581 -4.0516 -1.1703
N 0.3946 -2.9502 -1.3937
C 1.1336 -1.9471 -0.9913
O 0.8694 -0.6282 -1.0606
C -0.2817 -0.1160 -0.3757
S 0.1955 -0.1441 1.4035
O 0.2596 -1.5206 1.8136
O 1.3627 0.6848 1.5509
C -1.1610 0.6572 2.2902
N -0.8845 0.6687 3.6965
C -1.5936 -0.8468 -0.6624
C -2.5913 0.2751 -0.9383
C -1.7215 1.3677 -1.5238
Cl -1.4429 1.0762 -3.2930
N -0.4999 1.2437 -0.7709
C 0.6003 2.0888 -0.9462
N 0.5977 3.3555 -1.0939
O -0.6930 3.9044 -1.0242
H 4.0647 -1.2866 -0.8158
H 3.0801 -0.8439 0.6022
H 4.0124 -2.3602 0.6002
H -1.2456 1.6663 1.8937
H -2.0649 0.0894 2.0778
H -0.0396 1.1878 3.8950
H -0.7722 -0.2711 4.0537
H -1.4395 -1.4576 -1.5474
H -1.8738 -1.5158 0.1473
H -3.3847 -0.0249 -1.6151
H -3.0389 0.6542 -0.0187
H -2.1182 2.3691 -1.4631
H 1.5734 1.6257 -0.9325
H -0.5180 4.8378 -1.1610

CC(=O)c1nc(C(N)=O)c[nH]1, C6H7N3O2:

Harmonic vibrations (cm^-1): 60, 73, 99, 116, 138, 216, 222, 258, 332, 407, 456, 551, 587, 588, 642, 646, 682, 683, 726, 780, 848, 963, 994, 1002, 1048, 1095, 1106, 1153, 1227, 1312, 1367, 1397, 1430, 1469, 1474, 1476, 1546, 1586, 1627, 1741, 1760, 3057, 3130, 3173, 3295, 3605, 3646, 3750
Zero-point energy: 356 kJ/mol
Entropy at 298.15 K (vibrations below 60 cm^-1 counted as 60): 427.3 J/(mol K)
Rotational constants (GHz): 2.781, 0.644, 0.524

18
C6H7N3O2
C 2.5203 -0.5069 1.4290
C 1.4299 0.4781 1.7175
O 1.4488 1.2557 2.6534
C 0.2735 0.4912 0.8052
N 0.0735 -0.2626 -0.2574
C -1.1400 0.1358 -0.7528
C -1.7594 -0.4558 -1.9585
N -1.0149 -1.4240 -2.5382
O -2.8443 -0.0836 -2.3702
C -1.6722 1.1397 0.0224
N -0.7606 1.3518 1.0066
H 2.1131 -1.5170 1.4293
H 2.9236 -0.3279 0.4334
H 3.2983 -0.4092 2.1785
H -1.3668 -1.8800 -3.3580
H -0.1309 -1.6806 -2.1392
H -2.5942 1.6828 -0.0655
H -0.7975 2.0125 1.7644